# Calculated conformers of C=CCC(=O)/C=C/NC(C)=O (isolated molecules, atoms numbered as in the SMILES, hydrogens last, ±0.004 eV)

{"conformer": "1", "shape": "C1-C2-C3-C4 -120°; C2-C3-C4-O5 -93°; C3-C4-C6-C7 0°; C6-C7-N8-C9 -179°; C7-N8-C9-C10 -178°", "delta_e_ev": 0.000}
{"conformer": "2", "shape": "C1-C2-C3-C4 -127°; C2-C3-C4-O5 -6°; C3-C4-C6-C7 1°; C6-C7-N8-C9 -179°; C7-N8-C9-C10 -178°", "delta_e_ev": 0.013}
{"conformer": "3", "shape": "C1-C2-C3-C4 -118°; C2-C3-C4-O5 -113°; C3-C4-C6-C7 -179°; C6-C7-N8-C9 -178°; C7-N8-C9-C10 0°", "delta_e_ev": 0.023}
{"conformer": "4", "shape": "C1-C2-C3-C4 -111°; C2-C3-C4-O5 104°; C3-C4-C6-C7 -5°; C6-C7-N8-C9 -180°; C7-N8-C9-C10 -178°", "delta_e_ev": 0.027}
{"conformer": "5", "shape": "C1-C2-C3-C4 -119°; C2-C3-C4-O5 -114°; C3-C4-C6-C7 180°; C6-C7-N8-C9 -179°; C7-N8-C9-C10 177°", "delta_e_ev": 0.034}